## Geometry, computed (isolated molecules, Å, at the energy minimum)

### CNCc1nnc(OC(F)(F)F)n1[C@@H](O)Cl, C6H8ClF3N4O2

24
CNCc1nnc(OC(F)(F)F)n1[C@@H](O)Cl C6H8ClF3N4O2
Cl -1.5727 -2.5783 -0.4353
N -0.9178 0.7017 -2.2433
C 1.2814 -0.7564 3.7017
H -0.1934 2.3115 -1.1227
H 0.1870 2.4274 -2.8436
H -1.3395 0.5290 -3.1463
C 0.7349 -0.2043 -0.6962
C 0.2576 -0.1661 -2.1057
O 0.3869 -0.7901 2.6611
C -1.4189 -0.9936 0.4522
H -1.6524 -1.2229 1.4844
H -1.4712 2.7191 -2.2690
F 0.6025 -1.1249 4.7707
C 0.8407 -0.4765 1.4255
H -1.9308 0.2449 -0.9121
F 1.7649 0.4545 3.8968
H -0.0227 -1.1697 -2.4235
N 1.9370 0.1165 -0.3100
C -0.5758 2.1207 -2.1236
O -2.2686 -0.0624 -0.0247
H 1.1055 0.1719 -2.7068
N -0.0275 -0.5922 0.3863
N 2.0116 -0.0638 1.0677
F 2.2813 -1.5958 3.5165

Rotational constants (GHz): 0.778, 0.297, 0.255

### CNCc1nnc(S)[nH]1, C4H8N4S

17
CNCc1nnc(S)[nH]1 C4H8N4S
H 0.3257 -1.5964 0.3697
H 1.4271 -2.5872 -3.4563
C -1.2594 0.6690 0.5486
C 0.4518 -1.4723 -1.7719
N -0.7050 0.3550 -1.8774
H -2.2271 0.2101 0.7545
H -0.9541 0.6604 2.5509
H -1.4337 1.7165 0.2806
H 1.3291 1.2349 2.6089
C 0.7472 1.3796 1.7020
H 1.3807 1.1330 0.8507
N -0.4086 0.4892 1.7185
S 1.4209 -2.8736 -2.1502
H 0.4724 2.4369 1.6198
C -0.6391 -0.0051 -0.6272
N -0.0080 -0.5919 -2.6205
N 0.0799 -1.1582 -0.5008

Rotational constants (GHz): 2.979, 0.773, 0.673

### CNCc1nnc[nH]1, C4H8N4

16
CNCc1nnc[nH]1 C4H8N4
H -0.9458 1.7080 0.9693
H 1.3035 -0.4808 1.2286
H 3.5747 -0.1660 -0.0153
C 2.6332 0.2816 -0.2776
N -1.2658 -0.3407 0.8423
H -2.0822 -0.1825 1.4150
N 1.4836 0.0983 0.4276
H -1.4821 1.2041 -0.6369
C -0.8670 0.9170 0.2227
H -1.8893 -2.2767 0.3597
N 2.4239 1.0650 -1.2999
H -2.3146 -1.0710 -0.8745
H -0.6443 -1.6115 -0.6953
N 1.0802 1.4072 -1.2791
C 0.5468 0.8221 -0.2407
C -1.5546 -1.3741 -0.1459

Rotational constants (GHz): 5.020, 1.376, 1.274